## Computed deprotonation enthalpies (gas phase, 298.15 K, ±0.03 eV)

### CN(C)c1cc2cccc(C(C)(C)C)c2[nH]1

ion formed: atom, deprotonation enthalpy (eV)
- CN(C)c1cc2cccc(C(C)(C)C)c2[n-]1: N, 14.881

### CC(=O)Nc1cccc(NC(=O)CF)c1

- CC(=O)Nc1cccc([N-]C(=O)CF)c1: N, 14.853
- CC(=O)[N-]c1cccc(NC(=O)CF)c1: N, 14.905
- CC(=O)Nc1cccc(NC(=O)[CH-]F)c1: C, 15.735
- [CH2-]C(=O)Nc1cccc(NC(=O)CF)c1: C, 15.739

### CC(C)(C)CC(=O)Nc1cccc(O)c1

- CC(C)(C)CC(=O)Nc1cccc([O-])c1: O, 14.850
- CC(C)(C)CC(=O)[N-]c1cccc(O)c1: N, 14.965
- CC(C)(C)[CH-]C(=O)Nc1cccc(O)c1: C, 15.714

### C=CCC(=O)OC

- C=C[CH-]C(=O)OC: C, 15.435

### CC(CCF)=NO

- CC(CCF)=N[O-]: O, 15.656